**Reaction enthalpies from bond strengths (computed, gas phase, 298.15 K, bond dissociation enthalpies in kJ/mol, from a machine-learned potential, ±1.8 kJ/mol)**

O=C(Cl)CCl + methane, C → chloroethane, CCCl + O=CCl; broken C-C in O=C(Cl)CCl 337.4, C-H in methane, C 438.0; formed C-C in chloroethane, CCCl 373.0, C-H in O=CCl 381.5; ΔH 775.4 - 754.5 = 20.9 kJ/mol